Proton affinities (computed, isolated molecules, 298.15 K, machine-learned potential, ±0.03 eV)

COC(=O)CC(C(=O)O)C(=O)NCCO:

ion formed,atom,proton affinity (eV)
COC(=O)CC(C(=O)O)C(=[OH+])NCCO,O,9.726

COC(=O)CC(NC(C)=O)C(=O)NCS:

ion formed,atom,proton affinity (eV)
COC(=O)CC(NC(C)=O)C(=[OH+])NCS,O,9.583
COC(=O)CC(NC(C)=[OH+])C(=O)NCS,O,9.577

COC(=O)CNC(=O)C(CBr)NC(C)=O:

ion formed,atom,proton affinity (eV)
COC(=O)CNC(=[OH+])C(CBr)NC(C)=O,O,9.592
COC(=O)CNC(=O)C(CBr)NC(C)=[OH+],O,9.531
COC(=[OH+])CNC(=O)C(CBr)NC(C)=O,O,9.392